Conformers of C=Cc1cc(C)nc([C@H](N[Si](C)(C)C)OCC(=O)O)c1, calculated (gas phase, atoms numbered as in the SMILES, hydrogens last, from a machine-learned potential, ±0.1 kcal/mol)

| conformer | shape | energy above the lowest (kcal/mol) |
| --- | --- | --- |
| 1 | C1-C2-C3-C4 176°; N7-C8-C9-N10 14°; C8-C9-N10-Si11 109°; C9-N10-Si11-C12 61°; C8-C9-O15-C16 -174° | 0.00 |
| 2 | C1-C2-C3-C4 7°; N7-C8-C9-N10 2°; C8-C9-N10-Si11 128°; C9-N10-Si11-C12 62°; C8-C9-O15-C16 60°; hydrogen bond N10-H···N7 2.08 Å | 0.09 |
| 3 | C1-C2-C3-C4 -10°; N7-C8-C9-N10 10°; C8-C9-N10-Si11 153°; C9-N10-Si11-C12 55°; C8-C9-O15-C16 63°; hydrogen bond N10-H···N7 2.12 Å; hydrogen bond O19-H···O15 1.91 Å | 0.21 |
| 4 | C1-C2-C3-C4 -166°; N7-C8-C9-N10 51°; C8-C9-N10-Si11 175°; C9-N10-Si11-C12 80°; C8-C9-O15-C16 -66°; hydrogen bond O19-H···O15 2.01 Å | 0.56 |
| 5 | C1-C2-C3-C4 8°; N7-C8-C9-N10 44°; C8-C9-N10-Si11 168°; C9-N10-Si11-C12 -56°; C8-C9-O15-C16 -72° | 1.75 |